Bond strengths, calculated (isolated molecules, 298.15 K, machine-learned potential, ±2 kJ/mol)

CC(=O)Oc1ccc2cccc(C3CC3)c2c1:

bond,radicals formed,bond dissociation enthalpy (kJ/mol)
C-H,CC(=O)Oc1[c]cc2cccc(C3CC3)c2c1 + hydrogen atom ([H]),477.7
C-H,CC(=O)Oc1ccc2[c]ccc(C3CC3)c2c1 + hydrogen atom ([H]),474.1
C-H,CC(=O)Oc1c[c]c2cccc(C3CC3)c2c1 + hydrogen atom ([H]),473.7
C-H,CC(=O)Oc1[c]c2c(C3CC3)cccc2cc1 + hydrogen atom ([H]),473.3
C-H,CC(=O)Oc1ccc2c[c]cc(C3CC3)c2c1 + hydrogen atom ([H]),471.7
C-C,CC(=O)Oc1ccc2ccc[c]c2c1 + [CH]1CC1,471.6
C-H,CC(=O)Oc1ccc2cc[c]c(C3CC3)c2c1 + hydrogen atom ([H]),471.3
C-H,CC(=O)Oc1ccc2cccc(C3[CH]C3)c2c1 + hydrogen atom ([H]),454.9
C-O,CC([O])=O + [c]1ccc2cccc(C3CC3)c2c1,419.2
C-H,[CH2]C(=O)Oc1ccc2cccc(C3CC3)c2c1 + hydrogen atom ([H]),412.0
C-H,CC(=O)Oc1ccc2cccc([C]3CC3)c2c1 + hydrogen atom ([H]),399.0
C-C,methyl radical ([CH3]) + O=[C]Oc1ccc2cccc(C3CC3)c2c1,388.2
C-O,acetyl radical (C[C]=O) + [O]c1ccc2cccc(C3CC3)c2c1,307.2

C#CN1CCC(CC)CC1:

bond,radicals formed,bond dissociation enthalpy (kJ/mol)
C-N,[C]#C + CCC1CC[N]CC1,482.7
C-H,[C]#CN1CCC(CC)CC1 + hydrogen atom ([H]),471.6
C-H,C#CN1CCC(C[CH2])CC1 + hydrogen atom ([H]),423.9
C-H,C#CN1C[CH]C(CC)CC1 + hydrogen atom ([H]),420.9
C-H,C#CN1CCC([CH]C)CC1 + hydrogen atom ([H]),413.4
C-H,C#CN1CC[C](CC)CC1 + hydrogen atom ([H]),409.3
C-H,C#CN1[CH]CC(CC)CC1 + hydrogen atom ([H]),390.9
C-C,C#CN1CCC([CH2])CC1 + methyl radical ([CH3]),374.2
C-C,C#CN1CC[CH]CC1 + ethyl radical ([CH2]C),369.6